Conformers (computed, isolated molecules, atoms numbered as in the SMILES, hydrogens last, from a machine-learned potential, ±0.1 kcal/mol)

COC(=O)CC(=O)/C=C/CCN:

conformer	shape	energy above the lowest (kcal/mol)
1	C1-O2-C3-O4 -1°; O2-C3-C5-C6 172°; C3-C5-C6-O7 121°; C5-C6-C8-C9 161°; C8-C9-C10-C11 95°	0.00
2	C1-O2-C3-O4 2°; O2-C3-C5-C6 138°; C3-C5-C6-O7 123°; C5-C6-C8-C9 -4°; C8-C9-C10-C11 -115°	0.22
3	C1-O2-C3-O4 5°; O2-C3-C5-C6 83°; C3-C5-C6-O7 0°; C5-C6-C8-C9 -1°; C8-C9-C10-C11 111°	0.50
4	C1-O2-C3-O4 -4°; O2-C3-C5-C6 -86°; C3-C5-C6-O7 2°; C5-C6-C8-C9 -2°; C8-C9-C10-C11 114°	1.04
5	C1-O2-C3-O4 -1°; O2-C3-C5-C6 -179°; C3-C5-C6-O7 105°; C5-C6-C8-C9 1°; C8-C9-C10-C11 113°	1.11

COC(=O)CC(=O)/C=C\CCN:

conformer	shape	energy above the lowest (kcal/mol)
1	C1-O2-C3-O4 -4°; O2-C3-C5-C6 -85°; C3-C5-C6-O7 1°; C5-C6-C8-C9 -162°; C8-C9-C10-C11 -101°	0.00
2	C1-O2-C3-O4 1°; O2-C3-C5-C6 98°; C3-C5-C6-O7 -114°; C5-C6-C8-C9 165°; C8-C9-C10-C11 88°	0.46
3	C1-O2-C3-O4 0°; O2-C3-C5-C6 -167°; C3-C5-C6-O7 113°; C5-C6-C8-C9 167°; C8-C9-C10-C11 101°	0.57
4	C1-O2-C3-O4 0°; O2-C3-C5-C6 112°; C3-C5-C6-O7 -109°; C5-C6-C8-C9 164°; C8-C9-C10-C11 90°	0.93

COC(=O)CC(=O)/C=C\CCc1ccccc1:

conformer	shape	energy above the lowest (kcal/mol)
1	C1-O2-C3-O4 1°; O2-C3-C5-C6 95°; C3-C5-C6-O7 -118°; C5-C6-C8-C9 166°; C8-C9-C10-C11 85°	0.00
2	C1-O2-C3-O4 1°; O2-C3-C5-C6 -175°; C3-C5-C6-O7 -110°; C5-C6-C8-C9 -170°; C8-C9-C10-C11 76°	0.25
3	C1-O2-C3-O4 0°; O2-C3-C5-C6 -173°; C3-C5-C6-O7 111°; C5-C6-C8-C9 -160°; C8-C9-C10-C11 -88°	0.35
4	C1-O2-C3-O4 0°; O2-C3-C5-C6 173°; C3-C5-C6-O7 -115°; C5-C6-C8-C9 -169°; C8-C9-C10-C11 -87°	0.62